## Calculated conformers (isolated molecules, atoms numbered as in the SMILES, hydrogens last, ±0.4 kJ/mol)

### CC/C(=C\O)Oc1c(F)noc1C(=O)NCN

conformer: shape | ΔE (kJ/mol)
- 1: C1-C2-C3-C4 106°; C3-C4-O5-H24 -3°; C2-C3-O6-C7 163°; C3-O6-C7-C8 110°; O11-C12-C13-O14 178° | 0.0
- 2: C1-C2-C3-C4 -116°; C3-C4-O5-H24 -174°; C2-C3-O6-C7 55°; C3-O6-C7-C8 47°; O11-C12-C13-O14 -8° | 2.2
- 3: C1-C2-C3-C4 88°; C3-C4-O5-H24 0°; C2-C3-O6-C7 75°; C3-O6-C7-C8 -98°; O11-C12-C13-O14 -179° | 3.6
- 4: C1-C2-C3-C4 115°; C3-C4-O5-H24 -2°; C2-C3-O6-C7 -126°; C3-O6-C7-C8 54°; O11-C12-C13-O14 -173° | 4.2
- 5: C1-C2-C3-C4 -20°; C3-C4-O5-H24 172°; C2-C3-O6-C7 -65°; C3-O6-C7-C8 -32°; O11-C12-C13-O14 2° | 8.9

### CC#C[C@@H]1CC[C@H]([SiH3])C1=O

- 1: differs in other angles | 0.0
- 2: differs in other angles | 0.5
- 3: differs in other angles | 0.6

### c1ccc(/N=N/[C@@H]2CCOc3ccccc3S2)cc1

- 1: C3-C4-N5-N6 -1°; N5-N6-C7-C8 110° | 0.0
- 2: C3-C4-N5-N6 7°; N5-N6-C7-C8 -109° | 1.9

### O=C(CF)C[C@@H](O)OC(F)(F)F

- 1: O1-C2-C3-F4 169°; O1-C2-C5-C6 21°; C2-C5-C6-O7 -56°; C5-C6-O7-H18 51°; C5-C6-O8-C9 147°; hydrogen bond O7-H···O1 1.97 Å | 0.0
- 2: O1-C2-C3-F4 -171°; O1-C2-C5-C6 -13°; C2-C5-C6-O7 170°; C5-C6-O7-H18 -175°; C5-C6-O8-C9 155° | 4.0
- 3: O1-C2-C3-F4 174°; O1-C2-C5-C6 14°; C2-C5-C6-O7 75°; C5-C6-O7-H18 -166°; C5-C6-O8-C9 153° | 4.1
- 4: O1-C2-C3-F4 3°; O1-C2-C5-C6 55°; C2-C5-C6-O7 -62°; C5-C6-O7-H18 41°; C5-C6-O8-C9 160°; hydrogen bond O7-H···O1 1.98 Å | 5.1
- 5: O1-C2-C3-F4 165°; O1-C2-C5-C6 29°; C2-C5-C6-O7 -60°; C5-C6-O7-H18 50°; C5-C6-O8-C9 59°; hydrogen bond O7-H···O1 1.97 Å | 6.4

### CN([C@@H]1CCNC1)[C@H]1N[C@@H]2CCCCC[C@H]21

- 1: C1-N2-C3-C4 54°; C1-N2-C8-N9 52° | 0.0
- 2: C1-N2-C3-C4 -170°; C1-N2-C8-N9 -42° | 1.0
- 3: C1-N2-C3-C4 43°; C1-N2-C8-N9 53° | 1.5
- 4: C1-N2-C3-C4 168°; C1-N2-C8-N9 -52° | 1.6
- 5: C1-N2-C3-C4 -53°; C1-N2-C8-N9 11° | 11.3

### C#CON(C)[C@@H]1O[C@@H]2NCC[C@@H](N(C)[C@@H]3C[N@@]3C)[C@@H]2[C@@H]1OCC

- 1: C2-O3-N4-C5 111°; O3-N4-C6-O7 -164°; C11-C12-N13-C14 -65°; C12-N13-C15-C16 155°; C19-C20-O21-C22 58° | 0.0
- 2: C2-O3-N4-C5 96°; O3-N4-C6-O7 -164°; C11-C12-N13-C14 -162°; C12-N13-C15-C16 162°; C19-C20-O21-C22 135°; O7 on C8 equatorial; N13 on C12 axial; C20 on C19 axial | 4.9
- 3: C2-O3-N4-C5 -54°; O3-N4-C6-O7 -170°; C11-C12-N13-C14 48°; C12-N13-C15-C16 -91°; C19-C20-O21-C22 160°; hydrogen bond N9-H···O21 2.29 Å | 7.9
- 4: C2-O3-N4-C5 -61°; O3-N4-C6-O7 -94°; C11-C12-N13-C14 -160°; C12-N13-C15-C16 -96°; C19-C20-O21-C22 148° | 9.3
- 5: C2-O3-N4-C5 84°; O3-N4-C6-O7 -163°; C11-C12-N13-C14 -52°; C12-N13-C15-C16 -102°; C19-C20-O21-C22 166°; O7 on C8 equatorial; N13 on C12 axial; C20 on C19 axial | 11.2